Conformers, computed (gas phase, atoms numbered as in the SMILES, hydrogens last, ±0.1 kcal/mol)

**N#Cc1ccc(/C=C\c2ccco2)cc1**

conformer	shape	relative energy (kcal/mol)
1	C5-C6-C7-C8 44°; C7-C8-C9-C10 -175°	0.00
2	C5-C6-C7-C8 133°; C7-C8-C9-C10 -13°	0.08

**CO[C@@H]1C[C@@H](/N=N\c2ccc(Cl)c(O)c2)N[C@H](B(O)O)[C@@H]1Br**

conformer	shape	relative energy (kcal/mol)
1	C1-O2-C3-C4 -74°; C4-C5-N6-N7 -102°; N6-N7-C8-C9 -97°; C11-C13-O14-H32 0°; N16-C17-B18-O19 16°; O2 on C3 equatorial; N6 on C5 axial; B18 on C17 equatorial; Br22 on C21 axial	0.00
2	C1-O2-C3-C4 -66°; C4-C5-N6-N7 -138°; N6-N7-C8-C9 85°; C11-C13-O14-H32 -3°; N16-C17-B18-O19 -2°; hydrogen bond O19-H···N16 2.24 Å	0.97
3	C1-O2-C3-C4 -175°; C4-C5-N6-N7 -111°; N6-N7-C8-C9 76°; C11-C13-O14-H32 179°; N16-C17-B18-O19 16°; O2 on C3 equatorial; N6 on C5 axial; B18 on C17 equatorial; Br22 on C21 axial	1.98

**COCC/C(O)=C/Br**

conformer	shape	relative energy (kcal/mol)
1	C1-O2-C3-C4 175°; O2-C3-C4-C5 -66°; C3-C4-C5-O6 -62°; C4-C5-O6-H16 179°	0.00
2	C1-O2-C3-C4 178°; O2-C3-C4-C5 179°; C3-C4-C5-O6 62°; C4-C5-O6-H16 180°	0.19
3	C1-O2-C3-C4 177°; O2-C3-C4-C5 -66°; C3-C4-C5-O6 55°; C4-C5-O6-H16 -15°; hydrogen bond O6-H···O2 1.87 Å	0.55
4	C1-O2-C3-C4 -178°; O2-C3-C4-C5 -69°; C3-C4-C5-O6 -166°; C4-C5-O6-H16 -178°	0.69
5	C1-O2-C3-C4 180°; O2-C3-C4-C5 -180°; C3-C4-C5-O6 180°; C4-C5-O6-H16 -180°	1.10

**COCC/C(O)=C\Br**

conformer	shape	relative energy (kcal/mol)
1	C1-O2-C3-C4 -176°; O2-C3-C4-C5 65°; C3-C4-C5-O6 -58°; C4-C5-O6-H16 20°; hydrogen bond O6-H···O2 1.87 Å	0.00
2	C1-O2-C3-C4 83°; O2-C3-C4-C5 63°; C3-C4-C5-O6 -52°; C4-C5-O6-H16 19°; hydrogen bond O6-H···O2 1.84 Å	1.49
3	C1-O2-C3-C4 180°; O2-C3-C4-C5 176°; C3-C4-C5-O6 -82°; C4-C5-O6-H16 177°	3.30
4	C1-O2-C3-C4 -178°; O2-C3-C4-C5 63°; C3-C4-C5-O6 61°; C4-C5-O6-H16 -177°	3.49
5	C1-O2-C3-C4 73°; O2-C3-C4-C5 57°; C3-C4-C5-O6 60°; C4-C5-O6-H16 -175°	3.71

**N#C[C@@H](CCO)N=O**

conformer	shape	relative energy (kcal/mol)
1	C2-C3-C4-C5 -59°; C3-C4-C5-O6 -58°; C4-C5-O6-H14 173°; C2-C3-N7-O8 145°	0.00
2	C2-C3-C4-C5 -61°; C3-C4-C5-O6 -58°; C4-C5-O6-H14 175°; C2-C3-N7-O8 -131°	0.20
3	C2-C3-C4-C5 -173°; C3-C4-C5-O6 61°; C4-C5-O6-H14 -174°; C2-C3-N7-O8 127°	0.62
4	C2-C3-C4-C5 57°; C3-C4-C5-O6 180°; C4-C5-O6-H14 178°; C2-C3-N7-O8 -1°	1.24
5	C2-C3-C4-C5 -176°; C3-C4-C5-O6 175°; C4-C5-O6-H14 176°; C2-C3-N7-O8 128°	2.29

**COc1ccc([C@@H](F)Cc2cccs2)cc1**

conformer	shape	relative energy (kcal/mol)
1	C1-O2-C3-C4 2°; C5-C6-C7-F8 144°; C6-C7-C9-C10 63°; C7-C9-C10-C11 -98°	0.00
2	C1-O2-C3-C4 180°; C5-C6-C7-F8 148°; C6-C7-C9-C10 63°; C7-C9-C10-C11 -98°	0.08
3	C1-O2-C3-C4 180°; C5-C6-C7-F8 -45°; C6-C7-C9-C10 62°; C7-C9-C10-C11 78°	0.20
4	C1-O2-C3-C4 -1°; C5-C6-C7-F8 -41°; C6-C7-C9-C10 61°; C7-C9-C10-C11 76°	0.31
5	C1-O2-C3-C4 -1°; C5-C6-C7-F8 -27°; C6-C7-C9-C10 -54°; C7-C9-C10-C11 -77°	0.41